Reaction enthalpies from bond strengths, computed (isolated molecules, 298.15 K, bond dissociation enthalpies in kcal/mol, machine-learned potential, ±0.6 kcal/mol):

CC(=O)OCNc1cccc(CN)c1 + hydrogen peroxide (OO) → NCc1cccc(O)c1 + CC(=O)OCNO: ΔH -22.9 kcal/mol
  broken: C-N in CC(=O)OCNc1cccc(CN)c1 104.2, O-O in hydrogen peroxide (OO) 50.1
  formed: C-O in NCc1cccc(O)c1 111.8, N-O in CC(=O)OCNO 65.4